Calculated electron affinities of radicals (gas phase, 298.15 K, ±1.9 kJ/mol)

{"radical": "N#Cc1csc([S])n1", "anion": "N#Cc1csc([S-])n1", "electron_affinity_kj_per_mol": 324}